**Computed bond lengths and angles (isolated molecules, atoms numbered as in the SMILES, hydrogens last)**

**CC(C)[N@]1C[C@H]1[C@@H]1CO1**

bond	length (Å)
C1-C2	1.517
C2-C3	1.517
C2-N4	1.463
N4-C5	1.458
C5-C6	1.485
C6-C7	1.480
C7-C8	1.461
C8-O9	1.430
C6-N4	1.456
O9-C7	1.431

angle	value (degrees)
C1-C2-C3	112.1
C1-C2-N4	108.5
C3-C2-N4	108.9
C2-N4-C5	115.3
C2-N4-C6	114.6
C5-N4-C6	61.3
N4-C5-C6	59.3
C5-C6-C7	121.8
C5-C6-N4	59.4
C7-C6-N4	116.7
C6-C7-C8	121.0
C6-C7-O9	115.5
C8-C7-O9	59.3
C7-C8-O9	59.3

**CC(C)[N@]1C[C@@H]1[C@H]1CO1**

bond	length (Å)
C1-C2	1.518
C2-C3	1.518
C2-N4	1.463
N4-C5	1.454
C5-C6	1.487
C6-C7	1.484
C7-C8	1.462
C8-O9	1.429
C6-N4	1.463
O9-C7	1.434

angle	value (degrees)
C1-C2-C3	111.9
C1-C2-N4	107.8
C3-C2-N4	108.8
C2-N4-C5	116.5
C2-N4-C6	118.9
C5-N4-C6	61.3
N4-C5-C6	59.7
C5-C6-C7	119.4
C5-C6-N4	59.1
C7-C6-N4	122.5
C6-C7-C8	120.1
C6-C7-O9	115.9
C8-C7-O9	59.1
C7-C8-O9	59.5

**CC(C)[N@]1C[C@@H]1[C@@H]1CO1**

bond	length (Å)
C1-C2	1.518
C2-C3	1.519
C2-N4	1.466
N4-C5	1.461
C5-C6	1.481
C6-C7	1.492
C7-C8	1.464
C8-O9	1.429
C6-N4	1.464
O9-C7	1.428

angle	value (degrees)
C1-C2-C3	111.3
C1-C2-N4	108.0
C3-C2-N4	108.5
C2-N4-C5	115.9
C2-N4-C6	117.9
C5-N4-C6	60.9
N4-C5-C6	59.7
C5-C6-C7	120.3
C5-C6-N4	59.5
C7-C6-N4	122.9
C6-C7-C8	120.2
C6-C7-O9	118.3
C8-C7-O9	59.2
C7-C8-O9	59.2

**C[C@]12C[C@H]3CNC[C@H]3C[C@H]1C[C@@H]2S(N)(=O)=O**

bond	length (Å)
C1-C2	1.520
C2-C3	1.525
C3-C4	1.529
C4-C5	1.532
C5-N6	1.460
N6-C7	1.460
C7-C8	1.536
C8-C9	1.527
C9-C10	1.515
C10-C11	1.545
C11-C12	1.538
C12-S13	1.764
S13-N14	1.650
S13=O15	1.431
S13=O16	1.431
C10-C2	1.561
C12-C2	1.561
C8-C4	1.563

angle	value (degrees)
C1-C2-C3	111.8
C1-C2-C10	112.1
C1-C2-C12	115.5
C3-C2-C10	113.3
C3-C2-C12	114.9
C10-C2-C12	87.1
C2-C3-C4	111.6
C3-C4-C5	110.9
C3-C4-C8	112.2
C5-C4-C8	103.4
C4-C5-N6	102.2
C5-N6-C7	103.7
N6-C7-C8	102.9
C7-C8-C9	112.5

**C[C@]12C[C@H]3CNC[C@@H]3C[C@H]1C[C@H]2S(N)(=O)=O**

bond	length (Å)
C1-C2	1.515
C2-C3	1.540
C3-C4	1.515
C4-C5	1.519
C5-N6	1.476
N6-C7	1.479
C7-C8	1.524
C8-C9	1.515
C9-C10	1.524
C10-C11	1.546
C11-C12	1.536
C12-S13	1.767
S13-N14	1.650
S13=O15	1.431
S13=O16	1.431
C10-C2	1.568
C12-C2	1.556
C8-C4	1.524

angle	value (degrees)
C1-C2-C3	111.0
C1-C2-C10	116.7
C1-C2-C12	115.2
C3-C2-C10	112.4
C3-C2-C12	114.0
C10-C2-C12	85.6
C2-C3-C4	110.1
C3-C4-C5	117.3
C3-C4-C8	110.4
C5-C4-C8	101.7
C4-C5-N6	103.5
C5-N6-C7	108.7
N6-C7-C8	105.3
C7-C8-C9	117.7